# Proton affinities (computed, gas phase, 298.15 K, ±2 kJ/mol)

## CC(CO)C(C)(C)C

{"ion_formed": "CC(C[OH2+])C(C)(C)C", "atom": "O", "proton_affinity_kj_per_mol": 808}

## Fc1ccc(-c2ccnc(-c3cccs3)n2)cc1

{"ion_formed": "Fc1ccc(-c2cc[nH+]c(-c3cccs3)n2)cc1", "atom": "N", "proton_affinity_kj_per_mol": 942}
{"ion_formed": "Fc1ccc(-c2ccnc(-c3cccs3)[nH+]2)cc1", "atom": "N", "proton_affinity_kj_per_mol": 934}

## CSCC=O

{"ion_formed": "C[SH+]CC=O", "atom": "S", "proton_affinity_kj_per_mol": 822}

## Nc1cccc(NCC=O)c1

{"ion_formed": "Nc1cccc([NH2+]CC=O)c1", "atom": "N", "proton_affinity_kj_per_mol": 918}
{"ion_formed": "[NH3+]c1cccc(NCC=O)c1", "atom": "N", "proton_affinity_kj_per_mol": 898}

## CC(=O)Nc1ccc(Br)c(S)c1

{"ion_formed": "CC(=[OH+])Nc1ccc(Br)c(S)c1", "atom": "O", "proton_affinity_kj_per_mol": 874}
{"ion_formed": "CC(=O)Nc1ccc(Br)c([SH2+])c1", "atom": "S", "proton_affinity_kj_per_mol": 800}

## CC(=O)NCNC(=O)OCC1CC1

{"ion_formed": "CC(=[OH+])NCNC(=O)OCC1CC1", "atom": "O", "proton_affinity_kj_per_mol": 912}

## C=C(C)C(CC(=O)O)OC(C)=O

{"ion_formed": "C=C(C)C(CC(=O)O)OC(C)=[OH+]", "atom": "O", "proton_affinity_kj_per_mol": 879}